Tautomers (calculated, isolated molecules, 298.15 K, ±0.4 kcal/mol)

| tautomer A | tautomer B | ΔH (A to B) (kcal/mol) | ΔG (A to B) (kcal/mol) | B at equilibrium (%) |
| --- | --- | --- | --- | --- |
| Fc1ncc(C(F)(F)F)[nH]1 | Fc1nc(C(F)(F)F)c[nH]1 | -2.5 | -2.4 | 98 |
| Fc1ncc(Cl)[nH]1 | Fc1nc(Cl)c[nH]1 | -1.6 | -1.5 | 93 |
| Fc1ncc(S)[nH]1 | Fc1nc(S)c[nH]1 | 0.7 | 0.5 | 31 |
| FC1=NCC(=S)N1 | Fc1nc(S)c[nH]1 | 0.3 | -0.3 | 61 |
| FC1=NC(=S)CN1 | Fc1nc(S)c[nH]1 | -5.5 | -5.9 | >99 |
| FC1=NCC(S)=N1 | Fc1nc(S)c[nH]1 | -5.0 | -5.4 | >99 |
| N#Cc1cnc(Br)[nH]1 | N#Cc1c[nH]c(Br)n1 | -0.7 | -0.6 | 73 |
| N#CC1=NC(=C(N)O)N=C1 | N#Cc1c[nH]c(C(N)=O)n1 | -17.4 | -17.8 | >99 |
| N#Cc1c[nH]c(C(=N)O)n1 | N#Cc1c[nH]c(C(N)=O)n1 | -12.8 | -13.2 | >99 |
| N#CC1=NC(C(N)=O)N=C1 | N#Cc1c[nH]c(C(N)=O)n1 | -30.1 | -29.8 | >99 |
| N#Cc1cnc(C(N)=O)[nH]1 | N#Cc1c[nH]c(C(N)=O)n1 | -1.3 | -1.3 | 90 |
| N#CC1=NC(=CO)N=C1 | N#Cc1c[nH]c(C=O)n1 | -16.5 | -16.7 | >99 |
| N#CC1=NC(C=O)N=C1 | N#Cc1c[nH]c(C=O)n1 | -28.2 | -27.5 | >99 |
| N#Cc1cnc(C=O)[nH]1 | N#Cc1c[nH]c(C=O)n1 | -1.2 | -1.2 | 88 |
| N#Cc1cnc(CO)[nH]1 | N#Cc1c[nH]c(CO)n1 | -0.7 | -0.6 | 73 |
| N#CC1=CNC(=Cc2ccccc2)N1 | N#Cc1c[nH]c(Cc2ccccc2)n1 | -23.7 | -23.5 | >99 |
| N#Cc1cnc(Cc2ccccc2)[nH]1 | N#Cc1c[nH]c(Cc2ccccc2)n1 | -0.6 | -0.6 | 72 |
| N#Cc1cnc(Cl)[nH]1 | N#Cc1c[nH]c(Cl)n1 | -0.6 | -0.6 | 72 |
| N#Cc1cnc(F)[nH]1 | N#Cc1c[nH]c(F)n1 | -0.5 | -0.4 | 66 |
| N#Cc1c[nH]c(=N)[nH]1 | N#Cc1c[nH]c(N)n1 | -11.8 | -11.0 | >99 |
| N#Cc1cnc(N)[nH]1 | N#Cc1c[nH]c(N)n1 | -0.1 | -0.1 | 53 |
| N#Cc1c[nH]c(=S)[nH]1 | N#Cc1c[nH]c(S)n1 | 3.2 | 2.5 | 2 |
| N#Cc1cnc(S)[nH]1 | N#Cc1c[nH]c(S)n1 | -0.5 | -0.5 | 69 |